Electron affinities of radicals (calculated, gas phase, 298.15 K, ±0.02 eV)

| radical | anion | electron affinity (eV) |
| --- | --- | --- |
| [CH2]C(=O)c1cccc(OCSC)c1 | [CH2-]C(=O)c1cccc(OCSC)c1 | 2.160 |